Cube of single atoms of H, O and S, H6S7O6, computed

Start (Å):
S (0.09, 0.02, 0.04); O (1.45, 0.03, 0.01); H (2.82, -0.06, -0.00); S (3.03, 1.31, -0.01); O (3.08, 2.74, 0.05); H (1.86, 3.12, 0.00); S (0.47, 3.08, -0.00); O (0.02, 2.20, -0.08); H (0.03, 0.05, 2.18); S (2.19, -0.00, 3.20); O (3.10, 0.48, 3.08); H (3.12, 1.99, 3.04); S (2.75, 3.08, 3.02); O (1.27, 2.98, 3.12); H (-0.07, 2.86, 3.15); S (-0.05, 1.40, 3.04); O (3.11, 0.15, 1.64); H (3.16, 3.08, 1.59); S (-0.11, 2.98, 1.54)

Relaxed: HSO2, H2S2, H2SO, HSO and 2 SO
Energy released: 1530 kcal/mol, ±2%

* * *

Ladder of single atoms of C and O, C6O11

Start (Å):
O (-0.14, -0.07, 0.02); C (0.04, 1.27, -0.05); C (0.06, 2.42, -0.07); O (0.10, 3.55, -0.03); O (-0.05, 4.83, -0.07); C (0.00, 6.05, 0.03); C (0.07, 7.27, -0.09); O (2.47, -0.01, 0.04); O (2.57, 1.18, 0.24); O (2.47, 2.46, 0.06); O (2.54, 3.66, 0.06); O (2.52, 4.85, 0.05); O (2.55, 6.01, 0.04); O (2.59, 7.23, 0.05); C (1.23, 1.30, -0.04); O (1.33, 3.81, -0.05); C (1.28, 6.19, -0.06)

Relaxed: C3O4, C3O3 and 2 O2 (oxygen)
Energy released: 7213 kJ/mol, ±2%

Relaxed positions (Å):
O -0.70 -0.72 0.67
C -0.03 0.07 0.16
C 0.51 2.23 0.83
O 0.24 2.88 1.75
O -0.95 4.90 -0.22
C -0.41 5.93 -0.15
C 0.02 7.16 -0.06
O 1.48 0.29 -1.94
O 1.48 1.39 -1.23
O 4.64 2.41 0.73
O 3.65 1.94 1.25
O 3.15 4.27 -1.22
O 2.53 7.30 -0.05
O 1.89 8.77 0.09
C 0.63 1.24 -0.07
O 2.29 4.31 -0.38
C 1.24 7.62 -0.02

Heated to 2200 K, 1.5 ps at each temperature: CO2 (carbon dioxide), 5 CO (carbon monoxide) and 2 O2

* * *

Spring of single atoms of B and N, B10N14

Start (Å):
N 1.81 1.38 0.32
N 0.59 2.16 0.60
N -0.88 2.19 0.92
N -1.94 1.23 1.25
N -2.27 -0.23 1.62
N -1.83 -1.55 1.85
N -0.28 -2.38 2.20
B 1.08 -2.11 2.44
B 2.00 -1.07 2.72
B 2.35 0.31 3.20
N 1.50 1.77 3.49
B 0.35 2.16 3.76
N -1.25 1.91 4.02
N -2.18 0.87 4.32
B -2.16 -0.68 4.69
B -1.40 -1.78 5.01
N -0.09 -2.19 5.14
B 1.31 -1.74 5.44
N 2.14 -0.67 5.95
N 2.14 0.75 6.09
N 1.31 1.87 6.35
B -0.13 2.23 6.79
B -1.45 1.66 7.02
B -2.31 0.43 7.50

Relaxed: B10N12 and N2
Energy released: 37.5 eV, ±2%

Relaxed positions (Å):
N 3.17 -0.69 -0.68
N 3.18 -1.20 0.29
N 0.07 -1.56 1.42
N -1.11 -1.91 1.38
N -2.19 -2.22 1.23
N 2.62 -3.20 3.01
N 1.83 -2.44 2.92
B 0.72 -1.37 2.74
B 1.35 0.07 3.43
B 0.97 1.65 3.04
N 0.21 2.66 2.87
B -0.92 3.15 3.43
N -2.01 3.56 4.02
N -2.43 2.99 5.19
B -2.35 1.65 5.72
B -2.00 0.21 5.04
N -1.31 -0.78 4.67
B 0.02 -1.04 4.27
N 1.19 -0.30 4.80
N 1.48 0.52 5.91
N 0.50 0.66 6.68
B -0.51 1.09 7.37
B -1.85 1.89 7.39
B -2.22 3.15 6.55

Heated to 2200 K, 1.5 ps at each temperature: B10N10 and 2 N2 (nitrogen)

* * *

Table of single atoms of Mg and O, Mg11O11

Start (Å):
O (-4.41, -2.91, -0.05); Mg (-2.31, -2.95, 0.13); O (-0.21, -2.95, 0.00); Mg (1.82, -2.90, -0.05); O (3.96, -3.00, 0.05); Mg (4.46, -1.31, 0.01); O (4.41, 0.80, 0.03); Mg (4.43, 2.91, 0.04); O (2.35, 2.93, 0.00); Mg (0.30, 2.97, 0.04); O (-1.96, 2.90, -0.03); Mg (-4.08, 3.01, 0.00); O (-4.38, 1.31, 0.05); Mg (-4.45, -0.86, -0.02); O (-4.42, -2.94, -2.27); Mg (-4.44, -2.92, -4.38); O (-4.34, 2.99, -2.26); Mg (-4.54, 2.90, -4.35); O (4.38, -2.96, -2.22); Mg (4.41, -3.06, -4.41); O (4.44, 2.94, -2.22); Mg (4.47, 2.94, -4.38)

Relaxed: Mg11O11
Energy released: 27.9 eV, ±2%